Bond dissociation enthalpy by substituent, calculated (isolated molecules, 298.15 K, ±2 kJ/mol)

substituent: molecule, product, bond dissociation enthalpy (kJ/mol)
- acetyl: CC(=O)CCC(C)N(C)C, [CH2]C(CCC(C)=O)N(C)C + [H], 419
- methylthio: CSCCC(C)N(C)C, [CH2]C(CCSC)N(C)C + [H], 423
- cyclopropyl: CC(CCC1CC1)N(C)C, [CH2]C(CCC1CC1)N(C)C + [H], 424
- ethyl: CCCCC(C)N(C)C, [CH2]C(CCCC)N(C)C + [H], 425
- dimethylamino: CC(CCN(C)C)N(C)C, [CH2]C(CCN(C)C)N(C)C + [H], 425
- aminomethyl: CC(CCCN)N(C)C, [CH2]C(CCCN)N(C)C + [H], 425
- tert-butyl: CC(CCC(C)(C)C)N(C)C, [CH2]C(CCC(C)(C)C)N(C)C + [H], 425
- phenyl: CC(CCc1ccccc1)N(C)C, [CH2]C(CCc1ccccc1)N(C)C + [H], 425
- H: CCC(C)N(C)C, [CH2]C(CC)N(C)C + [H], 425
- acetoxy: CC(=O)OCCC(C)N(C)C, [CH2]C(CCOC(C)=O)N(C)C + [H], 425
- methylsulfonyl: CC(CCS(C)(=O)=O)N(C)C, [CH2]C(CCS(C)(=O)=O)N(C)C + [H], 425
- ethynyl: C#CCCC(C)N(C)C, C#CCCC([CH2])N(C)C + [H], 426
- amino: CC(CCN)N(C)C, [CH2]C(CCN)N(C)C + [H], 426
- isopropyl: CC(C)CCC(C)N(C)C, [CH2]C(CCC(C)C)N(C)C + [H], 426
- acetamido: CC(=O)NCCC(C)N(C)C, [CH2]C(CCNC(C)=O)N(C)C + [H], 426
- bromo: CC(CCBr)N(C)C, [CH2]C(CCBr)N(C)C + [H], 426
- trifluoromethyl: CC(CCC(F)(F)F)N(C)C, [CH2]C(CCC(F)(F)F)N(C)C + [H], 426
- vinyl: C=CCCC(C)N(C)C, [CH2]C(CCC=C)N(C)C + [H], 426
- methyl: CCCC(C)N(C)C, [CH2]C(CCC)N(C)C + [H], 426
- carbamoyl: CC(CCC(N)=O)N(C)C, [CH2]C(CCC(N)=O)N(C)C + [H], 426
- mercapto: CC(CCS)N(C)C, [CH2]C(CCS)N(C)C + [H], 426
- benzyl: CC(CCCc1ccccc1)N(C)C, [CH2]C(CCCc1ccccc1)N(C)C + [H], 427
- hydroxy: CC(CCO)N(C)C, [CH2]C(CCO)N(C)C + [H], 427
- formyl: CC(CCC=O)N(C)C, [CH2]C(CCC=O)N(C)C + [H], 427
- chloro: CC(CCCl)N(C)C, [CH2]C(CCCl)N(C)C + [H], 427
- fluoro: CC(CCF)N(C)C, [CH2]C(CCF)N(C)C + [H], 427
- methoxycarbonyl: COC(=O)CCC(C)N(C)C, [CH2]C(CCC(=O)OC)N(C)C + [H], 427
- cyano: CC(CCC#N)N(C)C, [CH2]C(CCC#N)N(C)C + [H], 427
- methoxy: COCCC(C)N(C)C, [CH2]C(CCOC)N(C)C + [H], 427
- nitro: CC(CC[N+](=O)[O-])N(C)C, [CH2]C(CC[N+](=O)[O-])N(C)C + [H], 427
- carboxy: CC(CCC(=O)O)N(C)C, [CH2]C(CCC(=O)O)N(C)C + [H], 428
- hydroxymethyl: CC(CCCO)N(C)C, [CH2]C(CCCO)N(C)C + [H], 436